Calculated heats of reaction (gas phase, 298.15 K, ±0.019 to 0.04 eV)

| reaction | ΔH (eV) |
| --- | --- |
| ethynylcyclobutane (C#CC1CCC1) + hydrogen ([H][H]) = C#CC(C)CC | -1.535 |
| ethynylcyclobutane (C#CC1CCC1) + chlorine (ClCl) = C#CC1(Cl)CCC1 + hydrogen chloride (Cl) | -1.263 |
| ethynylcyclobutane (C#CC1CCC1) + hydrogen ([H][H]) = vinylcyclobutane (C=CC1CCC1) | -1.736 |
| ethynylcyclobutane (C#CC1CCC1) + chlorine (ClCl) = C#CC1CC(Cl)C1 + hydrogen chloride (Cl) | -1.363 |
| CC(=O)NC1CC(C(=O)O)OC1=O + chlorine (ClCl) = CC(=O)NC1(Cl)CC(C(=O)O)OC1=O + hydrogen chloride (Cl) | -1.197 |
| CC(=O)NC1CC(C(=O)O)OC1=O + water (O) = acetic acid (CC(=O)O) + NC1CC(C(=O)O)OC1=O | 0.241 |
| CC(=O)NC1CC(C(=O)O)OC1=O + methane (C) = ethane (CC) + O=CNC1CC(C(=O)O)OC1=O | 0.433 |
| CC(=O)NC1CC(C(=O)O)OC1=O + methanol (CO) = COC(=O)C1CC(NC(C)=O)C(=O)O1 + water (O) | -0.245 |
| CNC1CC1C#N + methane (C) = hydrogen cyanide (C#N) + CNC1CC1C | 0.452 |
| CNC1CC1C#N + chlorine (ClCl) = CNC1(Cl)CC1C#N + hydrogen chloride (Cl) | -1.354 |
| CNC1CC1C#N + water (O) = CNC1CC1C(N)=O | -0.819 |
| CNC1CC1C#N + hydrogen ([H][H]) = CNCC(C)C#N | -1.513 |
| CC(C)(C)c1csc(Cl)n1 + chlorine (ClCl) = CC(C)(C)c1nc(Cl)sc1Cl + hydrogen chloride (Cl) | -0.944 |
| CC(C)(C)c1csc(Cl)n1 + chlorine (ClCl) = CC(C)(CCl)c1csc(Cl)n1 + hydrogen chloride (Cl) | -1.251 |
| CC(C)(C)c1csc(Cl)n1 + methane (C) = isobutane (CC(C)C) + Cc1csc(Cl)n1 | 0.222 |
| CC(C)(C)c1csc(Cl)n1 + nitric acid (O[N+](=O)[O-]) = CC(C)(C)c1nc(Cl)sc1[N+](=O)[O-] + water (O) | -0.834 |
| COc1ccc(C=NC(=O)CC(F)F)cc1 + chlorine (ClCl) = COc1ccc(C=NC(=O)C(Cl)C(F)F)cc1 + hydrogen chloride (Cl) | -1.033 |
| COc1ccc(C=NC(=O)CC(F)F)cc1 + methane (C) = CCC(=O)N=Cc1ccc(OC)cc1 + FCF | 0.333 |
| COc1ccc(C=NC(=O)CC(F)F)cc1 + nitric acid (O[N+](=O)[O-]) = COc1ccc(C=NC(=O)CC(F)F)cc1[N+](=O)[O-] + water (O) | -0.996 |
| COc1ccc(C=NC(=O)CC(F)F)cc1 + chlorine (ClCl) = COc1ccc(C=NC(=O)CC(F)(F)Cl)cc1 + hydrogen chloride (Cl) | -1.211 |
| C#Cc1cc(CN)cc(S(C)(=O)=O)n1 + nitric acid (O[N+](=O)[O-]) = C#Cc1nc(S(C)(=O)=O)cc(CN)c1[N+](=O)[O-] + water (O) | -0.930 |
| C#Cc1cc(CN)cc(S(C)(=O)=O)n1 + methane (C) = acetylene (C#C) + Cc1cc(CN)cc(S(C)(=O)=O)n1 | 0.180 |
| C#Cc1cc(CN)cc(S(C)(=O)=O)n1 + chlorine (ClCl) = C#Cc1cc(CN)cc(S(=O)(=O)CCl)n1 + hydrogen chloride (Cl) | -0.992 |
| C#Cc1cc(CN)cc(S(C)(=O)=O)n1 + nitric acid (O[N+](=O)[O-]) = C#Cc1cc(CN)c([N+](=O)[O-])c(S(C)(=O)=O)n1 + water (O) | -0.806 |
| O=C(OCC1CC1)c1cccc(C2CC2)c1 + methane (C) = Cc1cccc(C2CC2)c1 + O=COCC1CC1 | 0.404 |
| O=C(OCC1CC1)c1cccc(C2CC2)c1 + chlorine (ClCl) = O=C(OCC1CC1)c1cccc(C2CC2Cl)c1 + hydrogen chloride (Cl) | -1.268 |
| O=C(OCC1CC1)c1cccc(C2CC2)c1 + chlorine (ClCl) = O=C(OCC1CC1)c1cc(C2CC2)ccc1Cl + hydrogen chloride (Cl) | -1.106 |
| O=C(OCC1CC1)c1cccc(C2CC2)c1 + hydrogen ([H][H]) = CC(C)c1cccc(C(=O)OCC2CC2)c1 | -1.631 |
| OCCn1ccc(Br)c1 + chlorine (ClCl) = OCCn1ccc(Br)c1Cl + hydrogen chloride (Cl) | -1.167 |
| OCCn1ccc(Br)c1 + chlorine (ClCl) = OC(Cl)Cn1ccc(Br)c1 + hydrogen chloride (Cl) | -1.418 |
| OCCn1ccc(Br)c1 + methane (C) = CCn1ccc(Br)c1 + methanol (CO) | 0.282 |
| OCCn1ccc(Br)c1 + chlorine (ClCl) = OCCn1cc(Br)cc1Cl + hydrogen chloride (Cl) | -1.170 |